Enthalpies of isomers, computed (isolated molecules, 298.15 K, from a machine-learned potential, ±0.02 eV)

C5H9N3OS

isomer,ΔH relative to the lowest isomer listed (eV)
CS[C@H](NO)c1cn[nH]c1,1.866
CCO[C@H](C)c1nnns1,1.221
CN(O)c1ncc(CN)s1,1.448
CNc1[nH]c(SC)nc1O,0.000
CC(C)(NO)c1nncs1,1.664
CN(CCO)c1cnns1,1.176
CCOc1nnc(CN)s1,0.604
NNc1csc(CCO)n1,0.605
CN(C)[C@H](O)c1nncs1,0.800

C8H12O

isomer,ΔH relative to the lowest isomer listed (eV)
OCC1=C[C@H]2CC[C@@H]1C2,0.000
OC=C(C1CC1)C1CC1,1.404

C6H10O5

isomer,ΔH relative to the lowest isomer listed (eV)
COCOC(=O)CC(=O)OC,0.000
O=CCOCOCCC(=O)O,0.506